Proton affinities of COC(=O)CC(=O)C=CCOC(C)=O, computed (gas phase, 298.15 K, ±0.6 kcal/mol)

ion formed	atom	proton affinity (kcal/mol)
COC(=O)CC(=[OH+])C=CCOC(C)=O	O	214.2
COC(=O)CC(=O)C=CCOC(C)=[OH+]	O	212.5